# Computed tautomers (gas phase, 298.15 K, machine-learned potential, ±0.018 eV)

tautomer A: tautomer B; ΔH (A to B) (eV); ΔG (A to B) (eV); B at equilibrium (%)
- Nc1nc(=O)[nH]cc1[SiH3]: N=c1nc(O)[nH]cc1[SiH3]; 0.601; 0.613; <1
- Nc1nc(=O)[nH]cc1[SiH3]: Nc1[nH]c(=O)ncc1[SiH3]; 0.296; 0.288; <1
- Nc1nc(=O)[nH]cc1[SiH3]: Nc1nc(O)ncc1[SiH3]; -0.009; 0.000; 50
- Nc1nc(=O)[nH]cc1[SiH3]: N=c1[nH]c(=O)[nH]cc1[SiH3]; 0.026; 0.036; 20